Calculated bonds broken and formed (isolated molecules, 298.15 K, bond dissociation enthalpies in kcal/mol, ±0.6 kcal/mol)

NCc1cnc(-c2ccccc2)nc1 + F → NCc1cnc(F)nc1 + c1ccccc1
Broken: C-C in NCc1cnc(-c2ccccc2)nc1 117.7, F-H in F 136.3
Formed: C-F in NCc1cnc(F)nc1 129.5, C-H in c1ccccc1 112.6
ΔH = 254.0 - 242.1 = 11.9 kcal/mol

NC(=O)C(N)NC(=O)c1ccccc1 + OO → NO + NC(=O)C(O)NC(=O)c1ccccc1
Broken: N-C in NC(=O)C(N)NC(=O)c1ccccc1 77.4, O-O in OO 50.1
Formed: N-O in NO 63.6, C-O in NC(=O)C(O)NC(=O)c1ccccc1 86.6
ΔH = 127.5 - 150.2 = -22.7 kcal/mol

CS(=O)(=O)C1CCCCC1 + BrBr → Br + CS(=O)(=O)C1CCCCC1Br
Broken: H-C in CS(=O)(=O)C1CCCCC1 99.8, Br-Br in BrBr 46.0
Formed: H-Br in Br 87.2, C-Br in CS(=O)(=O)C1CCCCC1Br 70.0
ΔH = 145.8 - 157.2 = -11.4 kcal/mol

CC(C)CC(=O)OC(C)C + BrBr → CC(C)OC(=O)CC(C)(C)Br + Br
Broken: C-H in CC(C)CC(=O)OC(C)C 97.1, Br-Br in BrBr 46.0
Formed: C-Br in CC(C)OC(=O)CC(C)(C)Br 69.8, H-Br in Br 87.2
ΔH = 143.1 - 157.0 = -13.9 kcal/mol